## Conformers, computed (isolated molecules, atoms numbered as in the SMILES, hydrogens last, ±0.4 kJ/mol)

### C=CO[C@H](/C=C\C(=O)OC)c1ccc(C)cc1

conformer	shape	relative energy (kJ/mol)
1	C1-C2-O3-C4 -3°; C2-O3-C4-C5 -166°; O3-C4-C5-C6 143°; C5-C6-C7-O8 6°; C6-C7-O9-C10 -180°	0.00
2	C1-C2-O3-C4 -3°; C2-O3-C4-C5 -166°; O3-C4-C5-C6 140°; C5-C6-C7-O8 11°; C6-C7-O9-C10 179°	0.01
3	C1-C2-O3-C4 -178°; C2-O3-C4-C5 -171°; O3-C4-C5-C6 142°; C5-C6-C7-O8 8°; C6-C7-O9-C10 -180°	5.18
4	C1-C2-O3-C4 166°; C2-O3-C4-C5 -72°; O3-C4-C5-C6 139°; C5-C6-C7-O8 8°; C6-C7-O9-C10 -179°	7.71
5	C1-C2-O3-C4 170°; C2-O3-C4-C5 -72°; O3-C4-C5-C6 138°; C5-C6-C7-O8 9°; C6-C7-O9-C10 180°	7.77

### CSCOC(=O)[C@H](N)C(C)=O

conformer	shape	relative energy (kJ/mol)
1	C1-S2-C3-O4 82°; S2-C3-O4-C5 -98°; C3-O4-C5-O6 0°; O4-C5-C7-N8 179°; C5-C7-N8-H18 28°	0.00
2	C1-S2-C3-O4 -70°; S2-C3-O4-C5 167°; C3-O4-C5-O6 3°; O4-C5-C7-N8 175°; C5-C7-N8-H18 32°	0.84
3	C1-S2-C3-O4 -73°; S2-C3-O4-C5 143°; C3-O4-C5-O6 6°; O4-C5-C7-N8 -164°; C5-C7-N8-H18 76°	1.07
4	C1-S2-C3-O4 70°; S2-C3-O4-C5 175°; C3-O4-C5-O6 1°; O4-C5-C7-N8 -175°; C5-C7-N8-H18 23°; hydrogen bond N8-H···O11 2.18 Å	1.83
5	C1-S2-C3-O4 -71°; S2-C3-O4-C5 -180°; C3-O4-C5-O6 2°; O4-C5-C7-N8 -155°; C5-C7-N8-H18 -23°; hydrogen bond N8-H···O6 2.24 Å; hydrogen bond N8-H···O11 2.19 Å	2.69

### CCc1cnnc2cnccc12

conformer	shape	relative energy (kJ/mol)
1	C1-C2-C3-C4 -99°	0.00
2	C1-C2-C3-C4 0°	1.53

### C#CCC[C@H](C)OC(=O)CNC(C)=O

conformer	shape	relative energy (kJ/mol)
1	C2-C3-C4-C5 62°; C3-C4-C5-C6 -178°; C4-C5-O7-C8 -157°; C5-O7-C8-O9 0°; O7-C8-C10-N11 -180°	0.00
2	C2-C3-C4-C5 177°; C3-C4-C5-C6 -178°; C4-C5-O7-C8 -156°; C5-O7-C8-O9 2°; O7-C8-C10-N11 -179°	2.78
3	C2-C3-C4-C5 -78°; C3-C4-C5-C6 -179°; C4-C5-O7-C8 -97°; C5-O7-C8-O9 -3°; O7-C8-C10-N11 -175°	3.14
4	C2-C3-C4-C5 179°; C3-C4-C5-C6 -177°; C4-C5-O7-C8 -153°; C5-O7-C8-O9 0°; O7-C8-C10-N11 -162°	5.95
5	C2-C3-C4-C5 -177°; C3-C4-C5-C6 -68°; C4-C5-O7-C8 -84°; C5-O7-C8-O9 -2°; O7-C8-C10-N11 179°	6.84

### c1cc(S[C@]23CCCCC[C@]24CCC[C@H]4CCC3)ccn1

conformer	shape	relative energy (kJ/mol)
1	C2-C3-S4-C5 -86°; C3-S4-C5-C6 -53°; S4 on C5 axial; C6 on C5 equatorial; C10 on C11 axial; C12 on C11 equatorial; C14 on C15 equatorial	0.00
2	C2-C3-S4-C5 -88°; C3-S4-C5-C6 -62°; S4 on C5 axial; C6 on C5 equatorial; C10 on C11 axial; C12 on C11 equatorial; C14 on C15 equatorial	1.33
3	C2-C3-S4-C5 -86°; C3-S4-C5-C6 -64°; S4 on C5 axial; C6 on C5 equatorial; C10 on C11 axial; C12 on C11 equatorial; C14 on C15 equatorial	5.08
4	C2-C3-S4-C5 -88°; C3-S4-C5-C6 30°; S4 on C5 axial; C6 on C5 equatorial; C10 on C11 axial; C12 on C11 equatorial; C14 on C15 equatorial	7.91
5	C2-C3-S4-C5 62°; C3-S4-C5-C6 -88°; S4 on C5 axial; C6 on C5 equatorial; C10 on C11 axial; C12 on C11 equatorial; C14 on C15 equatorial	10.08

### c1cc(S[C@]23CCCCC[C@]24CCC[C@@H]4CCC3)ccn1

conformer	shape	relative energy (kJ/mol)
1	C2-C3-S4-C5 -84°; C3-S4-C5-C6 -52°	0.00
2	C2-C3-S4-C5 -84°; C3-S4-C5-C6 -51°	10.50
3	C2-C3-S4-C5 111°; C3-S4-C5-C6 -53°	13.62
4	C2-C3-S4-C5 63°; C3-S4-C5-C6 -84°	15.05
5	C2-C3-S4-C5 38°; C3-S4-C5-C6 -80°; S4 on C5 axial; C6 on C5 equatorial; C10 on C11 axial; C12 on C11 equatorial; C14 on C15 axial	18.83